# Calculated bond strengths of N#CC1CN(C(=O)O)CCO1 (gas phase, 298.15 K, from a machine-learned potential, ±0.02 eV)

{"bond": "C-H", "radicals_formed": "N#C[C]1CN(C(=O)O)CCO1 + [H]", "bond_dissociation_enthalpy_ev": 3.899}
{"bond": "C-H", "radicals_formed": "N#CC1[CH]N(C(=O)O)CCO1 + [H]", "bond_dissociation_enthalpy_ev": 4.104}
{"bond": "C-H", "radicals_formed": "N#CC1CN(C(=O)O)[CH]CO1 + [H]", "bond_dissociation_enthalpy_ev": 4.118}
{"bond": "C-N", "radicals_formed": "N#CC1C[N]CCO1 + O=[C]O", "bond_dissociation_enthalpy_ev": 4.205}
{"bond": "C-H", "radicals_formed": "N#CC1CN(C(=O)O)C[CH]O1 + [H]", "bond_dissociation_enthalpy_ev": 4.289}
{"bond": "C-O", "radicals_formed": "N#CC1CN([C]=O)CCO1 + [OH]", "bond_dissociation_enthalpy_ev": 4.718}
{"bond": "O-H", "radicals_formed": "N#CC1CN(C([O])=O)CCO1 + [H]", "bond_dissociation_enthalpy_ev": 4.750}
{"bond": "C-C", "radicals_formed": "[C]#N + O=C(O)N1C[CH]OCC1", "bond_dissociation_enthalpy_ev": 4.951}